**Computed tautomeric equilibria (gas phase, 298.15 K, from a machine-learned potential, ±0.4 kcal/mol)**

tautomer A: tautomer B, ΔH (A to B) (kcal/mol), ΔG (A to B) (kcal/mol), B at equilibrium (%)
CC(CCCl)=C(O)O: CC(CCCl)C(=O)O, -23.7, -23.6, >99
CC(CCCl)=[N+]([O-])O: CC(CCCl)[N+](=O)[O-], -10.8, -10.1, >99